Computed bond strengths (isolated molecules, 298.15 K, from a machine-learned potential, ±0.5 kcal/mol)

C=CC(C=C)OCC=C[SiH3]:

| bond | radicals formed | bond dissociation enthalpy (kcal/mol) |
| --- | --- | --- |
| C-O | C=C[CH]C=C + [O]CC=C[SiH3] | 62.1 |
| C-O | C=CC([O])C=C + [CH2]C=C[SiH3] | 72.3 |
| C-H | C=C[C](C=C)OCC=C[SiH3] + [H] | 74.5 |
| C-H | C=CC(C=C)O[CH]C=C[SiH3] + [H] | 79.9 |
| C-C | [CH]=C + C=C[CH]OCC=C[SiH3] | 82.8 |
| Si-H | C=CC(C=C)OCC=C[SiH2] + [H] | 90.3 |
| C-C | [CH2]OC(C=C)C=C + [CH]=C[SiH3] | 95.6 |
| C-Si | [CH]=CCOC(C=C)C=C + [SiH3] | 98.6 |
| C-H | C=CC(C=C)OCC=[C][SiH3] + [H] | 104.1 |
| C-H | C=CC(C=C)OC[C]=C[SiH3] + [H] | 107.1 |
| C-H | C=[C]C(C=C)OCC=C[SiH3] + [H] | 110.0 |
| C-H | [CH]=CC(C=C)OCC=C[SiH3] + [H] | 112.0 |

CC(Cl)CCc1ccc(C(F)(F)F)cc1:

| bond | radicals formed | bond dissociation enthalpy (kcal/mol) |
| --- | --- | --- |
| C-C | [CH2]C(C)Cl + [CH2]c1ccc(C(F)(F)F)cc1 | 78.5 |
| C-Cl | C[CH]CCc1ccc(C(F)(F)F)cc1 + [Cl] | 86.4 |
| C-H | CC(Cl)C[CH]c1ccc(C(F)(F)F)cc1 + [H] | 89.2 |
| C-C | [CH3] + FC(F)(F)c1ccc(CC[CH]Cl)cc1 | 89.3 |
| C-C | C[CH]Cl + [CH2]Cc1ccc(C(F)(F)F)cc1 | 89.6 |
| C-H | C[C](Cl)CCc1ccc(C(F)(F)F)cc1 + [H] | 96.3 |
| C-H | CC(Cl)[CH]Cc1ccc(C(F)(F)F)cc1 + [H] | 98.7 |
| C-H | [CH2]C(Cl)CCc1ccc(C(F)(F)F)cc1 + [H] | 101.7 |
| C-C | [CH2]CC(C)Cl + FC(F)(F)c1cc[c]cc1 | 104.6 |
| C-C | CC(Cl)CCc1cc[c]cc1 + F[C](F)F | 111.0 |
| C-H | CC(Cl)CCc1[c]cc(C(F)(F)F)cc1 + [H] | 113.8 |
| C-H | CC(Cl)CCc1c[c]c(C(F)(F)F)cc1 + [H] | 114.0 |
| C-F | CC(Cl)CCc1ccc([C](F)F)cc1 + [F] | 119.5 |

C=Cc1cccnc1SC:

| bond | radicals formed | bond dissociation enthalpy (kcal/mol) |
| --- | --- | --- |
| C-S | C=Cc1cccnc1[S] + [CH3] | 73.9 |
| C-S | C=Cc1[c]nccc1 + C[S] | 83.1 |
| C-H | [CH2]Sc1ncccc1C=C + [H] | 94.9 |
| C-H | C=[C]c1cccnc1SC + [H] | 101.7 |
| C-H | C=Cc1cc[c]nc1SC + [H] | 107.8 |
| C-H | [CH]=Cc1cccnc1SC + [H] | 111.1 |
| C-H | C=Cc1[c]ccnc1SC + [H] | 111.9 |
| C-H | C=Cc1c[c]cnc1SC + [H] | 113.9 |
| C-C | [CH]=C + CSc1[c]cccn1 | 116.4 |

CC(C)(C)CN=CCS:

| bond | radicals formed | bond dissociation enthalpy (kcal/mol) |
| --- | --- | --- |
| C-S | [CH2]C=NCC(C)(C)C + [SH] | 63.9 |
| C-C | C[C](C)C + [CH2]N=CCS | 76.2 |
| C-N | [CH2]C(C)(C)C + [N]=CCS | 77.8 |
| C-C | [CH]=NCC(C)(C)C + [CH2]S | 84.3 |
| C-H | CC(C)(C)CN=C[CH]S + [H] | 84.7 |
| C-H | CC(C)(C)[CH]N=CCS + [H] | 87.0 |
| S-H | CC(C)(C)CN=CC[S] + [H] | 87.7 |
| C-C | [CH3] + C[C](C)CN=CCS | 88.9 |
| C-H | CC(C)(C)CN=[C]CS + [H] | 97.3 |
| C-H | [CH2]C(C)(C)CN=CCS + [H] | 102.5 |